A distorted molecule, calculated positions (Å) and forces (kJ/mol/Å, ±0.9). Atoms in the order of the SMILES, hydrogens last

COP(=O)(CCCC(C)C)OC:

Energy above the relaxed shape: 134.7 kJ/mol

atom	x (Å)	y (Å)	z (Å)	Fx (kJ/mol/Å)	Fy (kJ/mol/Å)	Fz (kJ/mol/Å)
C1	2.157	-4.457	-0.535	13.2	533.2	-221.7
O2	1.152	-3.471	-0.071	10.7	-25.2	-25.8
P3	1.182	-1.971	-0.639	113.0	-205.3	-222.7
O4	1.232	-1.807	-2.123	27.5	-13.3	160.0
C5	-0.231	-1.340	0.060	-463.9	178.3	105.5
C6	-0.493	0.254	-0.126	295.2	-302.0	-138.0
C7	-1.684	0.794	0.422	-355.7	44.2	87.4
C8	-1.912	2.284	0.088	53.6	-63.6	341.1
C9	-0.772	3.116	0.771	-227.6	196.2	-208.4
C10	-3.291	2.697	0.641	-20.8	46.8	-267.6
O11	2.443	-1.431	0.143	-16.1	7.1	44.3
C12	3.251	-0.441	-0.446	18.0	130.2	-86.4
H13	1.915	-5.354	-0.180	-84.9	-322.1	154.5
H14	3.118	-4.045	-0.241	17.9	-53.2	21.5
H15	2.097	-4.401	-1.633	17.0	-45.5	31.5
H16	-1.183	-1.893	-0.416	213.1	96.6	109.1
H17	-0.244	-1.466	1.163	-0.3	-44.9	-59.4
H18	0.366	0.735	0.289	68.5	40.7	29.1
H19	-0.464	0.423	-1.176	13.8	23.1	-101.1
H20	-2.592	0.266	0.052	52.9	0.7	5.6
H21	-1.709	0.624	1.504	-6.5	33.6	9.4
H22	-1.910	2.430	-0.937	20.2	20.7	-200.0
H23	-1.056	4.197	0.570	55.1	-93.6	28.9
H24	-0.766	3.012	1.811	-3.5	-43.1	153.3
H25	0.204	2.980	0.376	70.6	-35.4	-41.3
H26	-3.326	2.596	1.670	-8.1	-24.5	205.5
H27	-3.495	3.752	0.388	7.9	-32.4	16.2
H28	-4.131	2.107	0.190	79.8	30.9	33.7
H29	2.887	0.598	-0.209	22.0	-96.5	-5.6
H30	4.261	-0.554	-0.024	-35.6	0.0	-44.2
H31	3.182	-0.568	-1.555	53.3	18.5	85.4